# Geometry, calculated (gas phase, Å, at the energy minimum)

## c1cc2n[nH]c(CCCc3ncn[nH]3)c2cn1, C11H12N6

29
c1cc2n[nH]c(CCCc3ncn[nH]3)c2cn1 C11H12N6
H 1.144 -0.446 -2.044
C 1.226 0.474 -1.463
H 3.107 -0.148 -0.612
H -4.047 -4.087 -0.380
C -0.178 0.959 -1.082
C -2.292 -1.670 -1.648
H 1.709 -0.615 0.339
H -2.066 -1.278 -2.635
H 1.693 1.223 -2.106
N -0.809 0.019 1.137
H -0.212 0.662 1.654
N -1.496 -0.942 1.785
C -1.755 -1.075 -0.484
H 4.154 2.190 -0.044
N 3.235 3.216 1.473
N -3.084 -2.713 -1.593
C -0.912 0.004 -0.204
C -3.391 -3.228 -0.357
H 1.695 3.500 2.861
C -2.084 -1.618 0.787
C 2.133 0.191 -0.259
H -3.225 -3.197 1.777
N 3.353 2.224 0.559
C -2.940 -2.742 0.841
H -0.110 1.927 -0.584
C 2.099 2.905 2.062
H -0.756 1.111 -1.994
C 2.317 1.372 0.630
N 1.493 1.783 1.583

Rotational constants (GHz): 1.421, 0.243, 0.220

## c1cc2n[nH]cc2c2c1NCC2, C9H9N3

21
c1cc2n[nH]cc2c2c1NCC2 C9H9N3
C -1.552 -1.277 -0.568
H 2.393 -2.459 1.359
H 0.382 -3.181 -0.138
H -3.177 -0.102 -1.322
H 1.672 -0.240 1.985
C 1.740 -0.403 0.906
C 0.090 2.496 0.050
H 2.583 0.175 0.531
H 0.949 3.027 0.418
C -1.520 1.117 -0.628
H -1.108 4.139 -0.512
C 0.431 -0.079 0.242
C -0.212 1.143 -0.054
N -1.986 2.359 -0.862
H -2.039 -2.228 -0.738
N 0.483 -2.362 0.443
N -0.991 3.145 -0.440
C -2.188 -0.107 -0.887
H 2.420 -2.019 -0.361
C 1.876 -1.900 0.582
C -0.246 -1.244 -0.005

Rotational constants (GHz): 2.140, 0.787, 0.582

## c1cc2n[nH]nc2cn1, C5H4N4

13
c1cc2n[nH]nc2cn1 C5H4N4
H -1.170 -2.756 1.573
N 0.352 -1.434 1.369
C -0.998 0.704 -1.149
H 2.333 0.607 0.846
H 1.801 2.331 -0.857
N -0.073 1.610 -1.352
H -1.910 0.767 -1.728
C 0.403 -0.375 0.536
C 1.092 1.548 -0.630
C 1.395 0.601 0.313
N -0.840 -1.935 1.093
N -1.588 -1.348 0.184
C -0.798 -0.322 -0.198

Rotational constants (GHz): 4.162, 1.715, 1.214

## c1cc2n[nH]nc2nn1, C4H3N5

12
c1cc2n[nH]nc2nn1 C4H3N5
N 1.219 1.654 0.546
C 0.101 0.966 0.219
N 1.771 -0.528 0.183
C -0.583 -1.263 -0.357
H 3.091 0.919 0.698
C -1.817 -0.669 -0.441
H -2.695 -1.238 -0.707
N -1.142 1.489 0.122
N 2.126 0.707 0.498
N -2.086 0.658 -0.209
C 0.444 -0.381 -0.004
H -0.431 -2.315 -0.548

Rotational constants (GHz): 4.179, 1.780, 1.248

## c1cc2nc(OC[C@@H]3CCOC3)ccc2nn1, C12H13N3O2

30
c1cc2nc(OC[C@@H]3CCOC3)ccc2nn1 C12H13N3O2
C -0.343 -0.124 1.275
C -0.140 -0.265 3.658
C -1.470 0.916 -2.007
H -1.377 2.424 -4.547
C -1.129 0.552 -3.469
O -0.114 2.595 -2.925
H -0.405 -0.016 4.676
H 2.615 -2.724 0.952
C -0.582 1.862 -4.045
N 0.611 -0.973 1.021
C -0.627 0.096 -1.059
H -2.523 0.754 -1.780
H -1.987 3.024 -2.164
H -1.994 0.191 -4.021
C 2.295 -2.427 1.940
H 0.434 0.308 -1.197
H 0.248 1.732 -4.734
H -0.365 -0.225 -3.498
H -1.576 0.984 2.672
H -0.703 2.707 -0.975
C -0.769 0.272 2.584
H 3.698 -3.628 3.034
O -1.016 0.455 0.275
C -1.112 2.405 -1.936
H -0.782 -0.974 -1.199
C 1.251 -1.513 2.103
N 1.543 -1.722 4.511
C 0.915 -1.194 3.434
C 2.884 -2.919 3.081
N 2.518 -2.575 4.338

Rotational constants (GHz): 1.403, 0.196, 0.181

## c1cc2nc[nH]c2cn1, C6H5N3

14
c1cc2nc[nH]c2cn1 C6H5N3
C 0.639 -0.374 -0.320
C 0.042 -1.013 -1.405
H 0.464 1.497 2.250
N -2.094 -0.062 -0.756
N 0.692 0.898 1.479
C -1.318 -0.815 -1.565
H 0.609 -1.630 -2.086
H -1.837 -1.284 -2.390
C -1.530 0.547 0.280
H 2.789 0.641 1.783
C 1.930 0.403 1.178
N 1.953 -0.360 0.117
H -2.172 1.144 0.915
C -0.167 0.407 0.518

Rotational constants (GHz): 4.105, 1.697, 1.200